**Calculated effects of one substituent (isolated molecules)**

Length of the C-C bond

substituent: molecule | length of the C-C bond (Å)
- ethynyl: C#CCC(=O)OC(C)=O | 1.516
- trifluoromethoxy: CC(=O)OC(=O)COC(F)(F)F | 1.518
- carbamoyl: CC(=O)OC(=O)CC(N)=O | 1.510
- trimethylsilyl: CC(=O)OC(=O)C[Si](C)(C)C | 1.484
- dimethylamino: CC(=O)OC(=O)CN(C)C | 1.515
- carboxymethyl: CC(=O)OC(=O)CCC(=O)O | 1.505
- propynyl: CC#CCC(=O)OC(C)=O | 1.516
- cyano: CC(=O)OC(=O)CC#N | 1.521
- acetamido: CC(=O)NCC(=O)OC(C)=O | 1.516
- fluoro: CC(=O)OC(=O)CF | 1.514
- isopropyl: CC(=O)OC(=O)CC(C)C | 1.498
- hydroxy: CC(=O)OC(=O)CO | 1.504
- difluoromethyl: CC(=O)OC(=O)CC(F)F | 1.506
- allyl: C=CCCC(=O)OC(C)=O | 1.503
- methylsulfonyl: CC(=O)OC(=O)CS(C)(=O)=O | 1.509
- methylthio: CSCC(=O)OC(C)=O | 1.510
- carboxy: CC(=O)OC(=O)CC(=O)O | 1.509
- 4-(trifluoromethyl)phenyl: CC(=O)OC(=O)Cc1ccc(C(F)(F)F)cc1 | 1.512
- cyanomethyl: CC(=O)OC(=O)CCC#N | 1.507
- hydroxymethyl: CC(=O)OC(=O)CCO | 1.500
- H: acetic anhydride (CC(=O)OC(C)=O) | 1.497
- 2-thienyl: CC(=O)OC(=O)Cc1cccs1 | 1.515
- methoxymethyl: COCCC(=O)OC(C)=O | 1.503
- formyl: CC(=O)OC(=O)CC=O | 1.508
- bromo: CC(=O)OC(=O)CBr | 1.507

Length of the C=N bond

substituent: molecule | length of the C=N bond (Å)
- ethyl: CCCC(=N)OCOC(F)(F)F | 1.270
- 2-oxopropyl: CC(=O)CCC(=N)OCOC(F)(F)F | 1.261
- H: CC(=N)OCOC(F)(F)F | 1.269
- carbamoyl: N=C(CC(N)=O)OCOC(F)(F)F | 1.266
- difluoromethyl: N=C(CC(F)F)OCOC(F)(F)F | 1.260
- 4-pyridyl: N=C(Cc1ccncc1)OCOC(F)(F)F | 1.261
- trifluoromethyl: N=C(CC(F)(F)F)OCOC(F)(F)F | 1.261
- chloro: N=C(CCl)OCOC(F)(F)F | 1.257
- fluoro: N=C(CF)OCOC(F)(F)F | 1.262

Length of the N:N bond

substituent: molecule | length of the N:N bond (Å)
- amino: CCc1cc(N)[nH]n1 | 1.357
- H: CCc1cc[nH]n1 | 1.346
- 2-thienyl: CCc1cc(-c2cccs2)[nH]n1 | 1.347
- propynyl: CC#Cc1cc(CC)n[nH]1 | 1.342
- acetamido: CCc1cc(NC(C)=O)[nH]n1 | 1.352
- cyclopropyl: CCc1cc(C2CC2)[nH]n1 | 1.348
- acetyl: CCc1cc(C(C)=O)[nH]n1 | 1.335
- benzyl: CCc1cc(Cc2ccccc2)[nH]n1 | 1.349
- mercapto: CCc1cc(S)[nH]n1 | 1.341
- aminomethyl: CCc1cc(CN)[nH]n1 | 1.347
- dimethylamino: CCc1cc(N(C)C)[nH]n1 | 1.361